# Computed enthalpies of isomers (gas phase, 298.15 K)

## C9H11NO (±0.009 eV)

isomer                    relative enthalpy (eV)
O[N@@]1C[C@@H]1Cc1ccccc1  0.000
O[N@@]1C[C@H]1Cc1ccccc1   0.020

## C6H6ClN3O (±0.02 eV)

isomer               relative enthalpy (eV)
CC(=O)Nc1nccc(Cl)n1  0.019
CC(=O)Nc1ccnc(Cl)n1  0.000
CC(=O)Nc1cnc(Cl)cn1  0.324

## C14H16ClP (±0.011 eV)

isomer                                  relative enthalpy (eV)
CP(C)[C@H]1C=C[C@H](c2ccc(Cl)cc2)C=C1   0.000
CP(C)[C@H]1C=C[C@@H](c2ccc(Cl)cc2)C=C1  0.002

## C16H23N5O3 (±0.015 eV)

isomer                                              relative enthalpy (eV)
CN[C@@H](C(=O)O)[C@](C)(N)c1cccc(N(C)c2ocnc2CN)c1   0.000
CN[C@@H](C(=O)O)[C@@](C)(N)c1cccc(N(C)c2ocnc2CN)c1  0.080